Geometry (computed, gas phase, Å, at the energy minimum):

26
C9H13N3O
C 0.3362 -0.8031 -0.6550
C 0.0116 -0.5584 0.6968
H -2.5539 2.4243 2.8400
H -0.9746 1.1142 0.1410
C 1.0634 1.2686 -1.5819
N 0.0424 0.2182 -1.5977
C 1.1471 -2.8805 -0.1630
H 0.7635 -0.6723 -3.3920
H -1.0597 3.2660 2.4521
H -0.5193 0.5493 -3.5645
N 0.8717 -1.9368 -1.0743
O -0.6674 0.6441 3.2506
C 0.9153 -2.7094 1.1888
C 0.3287 -1.5280 1.6372
C -1.7292 2.4685 2.1343
H 1.2181 1.6287 -0.5667
H 1.1721 -3.4906 1.8886
C -0.9764 1.1612 2.1941
H 2.0200 0.9006 -1.9701
H 0.7301 2.0991 -2.2022
H 1.5772 -3.7965 -0.5441
C -0.1565 -0.2764 -2.9544
H -2.1093 2.6996 1.1417
H 0.1041 -1.3607 2.6770
N -0.6556 0.6392 0.9716
H -0.8996 -1.0689 -2.9479
SMILES: CC(=O)Nc1cccnc1N(C)C